Geometry (calculated, gas phase, Å, at the energy minimum):

24
C7H12N2O3
H 0.69 -2.37 -1.37
O 1.19 1.20 1.30
C 0.12 2.04 1.12
H 1.41 3.68 1.55
O -0.87 1.73 0.52
N -0.76 -0.65 -2.82
H 2.19 -0.63 -0.76
H 0.85 0.44 -1.20
H 0.35 3.20 2.87
C 1.14 -0.40 -0.57
H -1.78 -1.99 -1.48
H -0.58 -1.42 -3.45
H -1.52 -0.34 -0.91
C -1.07 -1.15 -1.48
O -0.39 -0.64 2.62
C 0.07 -0.88 1.53
N 0.95 -0.08 0.84
H -1.14 -2.46 0.75
H 0.56 -2.88 0.98
C 0.40 3.35 1.79
H -0.33 4.08 1.48
H -1.54 -0.13 -3.19
C -0.12 -2.10 0.65
C 0.20 -1.60 -0.77
SMILES: CC(=O)ON1C[C@H](CN)CC1=O

23
C7H11NO4
C 0.39 -0.37 -2.15
C -0.78 -1.80 3.12
C -0.59 -1.04 1.85
H -0.98 -2.84 2.87
H -0.93 3.45 -0.36
O -0.13 3.01 -0.66
O -1.35 -0.26 1.35
H 1.50 1.52 -2.02
C 0.75 0.96 -1.47
H -0.49 -0.30 -2.79
H 2.38 0.59 -0.02
N 0.82 -0.81 0.05
C -0.50 1.81 -1.32
C 1.29 0.56 -0.08
H 0.12 -1.77 3.72
H -1.62 -1.39 3.67
C 0.11 -1.32 -1.00
O -0.56 -2.33 -0.98
H 1.21 -0.77 -2.74
H -1.24 1.26 -0.74
H -0.90 2.02 -2.31
O 0.63 -1.36 1.31
H 0.87 1.19 0.70
SMILES: CC(=O)ON1C[C@H](CO)CC1=O

37
C12H23NO
H -2.74 -1.63 -0.19
H 0.74 -0.89 2.07
C 1.04 0.59 0.48
H -1.09 1.59 2.07
H -2.96 -2.80 -1.49
C -2.22 -2.35 -0.83
C -1.14 -1.65 -1.65
C 0.74 3.06 0.62
C -0.43 -2.64 -2.56
H -2.49 -1.05 -3.20
H -0.24 3.05 0.16
H 0.35 -2.13 -3.14
H 2.37 2.78 2.79
C -0.09 1.67 2.51
H -1.13 0.61 0.19
H -1.04 -0.05 -3.13
H 1.86 0.77 -0.21
H -1.15 -3.07 -3.26
H -0.21 1.03 -1.26
H 2.29 -1.06 1.25
C 0.99 1.80 1.44
H 0.07 0.81 3.15
H -1.78 -3.12 -0.21
C -1.78 -0.57 -2.53
C 0.57 -1.75 0.15
H -0.08 2.56 3.14
N -0.16 -1.02 -0.74
H 2.56 1.03 2.74
H 3.15 2.03 1.40
H 1.49 3.18 -0.17
C 1.25 -0.78 1.11
H 0.79 3.95 1.26
O 0.66 -2.96 0.20
C 2.35 1.91 2.13
C -0.22 0.39 -0.37
H -2.34 0.16 -1.94
H 0.03 -3.44 -1.99
SMILES: CC(C)(C)[C@H]1CC(=O)N(C(C)(C)C)C1

29
C9H16N2O2
N 3.57 1.83 -1.70
C -1.34 -0.84 0.64
N 1.70 0.76 -0.84
H -0.13 -2.65 0.68
H -1.28 1.89 -0.88
H 1.40 -0.54 0.77
C 1.06 -0.42 -0.26
H -3.05 -0.72 -0.68
H -1.82 -2.90 1.10
H -0.00 -0.74 2.37
H 2.99 2.65 -1.77
H -2.98 0.59 0.51
H 1.35 -1.31 -0.81
H -3.46 -1.03 1.00
C -1.02 -0.48 2.10
H -0.76 -0.40 -1.36
H -1.36 -2.63 -0.58
C 0.86 1.85 -0.89
C 3.07 0.71 -1.16
H -0.51 1.82 0.70
H 4.55 1.85 -1.88
C -1.15 -2.34 0.45
H -1.69 -1.04 2.75
C -0.47 1.43 -0.32
C -0.43 -0.10 -0.36
O 3.70 -0.31 -0.94
C -2.79 -0.48 0.35
H -1.18 0.58 2.30
O 1.16 2.96 -1.30
SMILES: CC(C)(C)[C@H]1CC(=O)N(C(N)=O)C1

27
C9H15NO2
H 2.28 -1.54 -3.50
O 1.14 -3.04 -2.71
C 0.19 -1.17 -0.81
H 0.58 -1.05 2.02
H -0.15 0.12 3.10
C 1.01 1.10 -0.73
C 1.56 -1.90 -2.76
H 0.68 -1.72 -0.00
C 0.28 -0.01 2.11
H -2.42 -0.42 2.18
H -1.02 0.56 -1.06
C -0.76 0.38 1.05
O 2.46 0.80 -2.68
H 1.74 1.13 0.08
H -1.64 1.94 2.26
H -0.32 2.51 1.23
H -0.63 -1.76 -1.18
H 1.17 0.62 2.06
C -1.98 -0.53 1.19
C 1.66 0.38 -1.89
H -1.71 -1.58 1.06
H -1.91 2.15 0.53
H -2.74 -0.27 0.45
N 1.15 -0.92 -1.88
H 0.79 2.13 -1.01
C -1.18 1.83 1.28
C -0.22 0.25 -0.38
SMILES: CC(C)(C)[C@H]1CC(=O)N(C=O)C1

29
C9H17NO2
H -1.23 0.21 -1.96
H -0.93 2.42 -0.71
C 3.40 -0.26 -0.59
H -1.94 -1.18 -1.12
H -3.54 0.35 0.97
C -1.53 0.52 0.18
C 1.03 0.62 -0.26
H 0.77 0.58 -1.32
H -0.06 -1.79 1.75
C 1.64 -1.52 0.47
C 0.17 -1.38 0.77
H -2.29 0.49 2.22
H -2.91 0.25 -1.44
N 2.11 -0.31 0.04
H -1.31 2.52 1.02
H 3.35 -1.83 -1.67
H -2.61 2.36 -0.17
H 0.04 0.57 1.62
H 3.66 0.78 -0.75
O 2.32 -2.53 0.53
H 4.12 -0.72 0.09
C -2.52 0.05 1.24
H -2.51 -1.03 1.34
C -1.91 -0.09 -1.16
C -1.60 2.04 0.08
O 3.43 -0.89 -1.85
H 1.34 1.64 -0.01
C -0.11 0.12 0.64
H -0.37 -1.97 0.03
SMILES: CC(C)(C)[C@H]1CC(=O)N(CO)C1